## Computed bond strengths (gas phase, 298.15 K, some bonds left out, ±2 kJ/mol)

### O=C(O)c1cc(Cl)nc(Br)c1

bond: radicals formed, bond dissociation enthalpy (kJ/mol)
C-H: O=C(O)c1[c]c(Br)nc(Cl)c1 + [H] (hydrogen atom), 491.6
C-H: O=C(O)c1[c]c(Cl)nc(Br)c1 + [H] (hydrogen atom), 487.7
O-H: [O]C(=O)c1cc(Cl)nc(Br)c1 + [H] (hydrogen atom), 465.5
C-O: O=[C]c1cc(Cl)nc(Br)c1 + [OH] (hydroxyl radical), 463.2
C-C: O=[C]O + Clc1c[c]cc(Br)n1, 435.7
C-Cl: O=C(O)c1c[c]nc(Br)c1 + [Cl] (chlorine atom), 388.8
C-Br: O=C(O)c1c[c]nc(Cl)c1 + [Br] (bromine atom), 324.5

### O=C(OC1CCCN(C(F)F)CC1)C1CCCN1

C-F: O=C(OC1CCCN([CH]F)CC1)C1CCCN1 + [F] (fluorine atom), 501.6
C-H: O=C(OC1CCCN([C](F)F)CC1)C1CCCN1 + [H] (hydrogen atom), 424.4
C-O: O=[C]C1CCCN1 + [O]C1CCCN(C(F)F)CC1, 419.7
C-H: O=C(OC1[CH]CN(C(F)F)CCC1)C1CCCN1 + [H] (hydrogen atom), 414.5
C-H: O=C(OC1[CH]CCN(C(F)F)CC1)C1CCCN1 + [H] (hydrogen atom), 413.0
C-H: O=C(OC1CCCN(C(F)F)CC1)C1C[CH]CN1 + [H] (hydrogen atom), 409.8
C-H: O=C(OC1CCCN(C(F)F)CC1)C1[CH]CCN1 + [H] (hydrogen atom), 409.2
C-H: O=C(O[C]1CCCN(C(F)F)CC1)C1CCCN1 + [H] (hydrogen atom), 407.2
C-H: O=C(OC1C[CH]CN(C(F)F)CC1)C1CCCN1 + [H] (hydrogen atom), 402.4
N-H: O=C(OC1CCCN(C(F)F)CC1)C1CCC[N]1 + [H] (hydrogen atom), 398.7
C-H: O=C(OC1C[CH]N(C(F)F)CCC1)C1CCCN1 + [H] (hydrogen atom), 387.0
C-H: O=C(OC1CCCN(C(F)F)CC1)C1CC[CH]N1 + [H] (hydrogen atom), 384.4
C-N: O=C(OC1CCC[N]CC1)C1CCCN1 + F[CH]F, 384.1
C-H: O=C(OC1CC[CH]N(C(F)F)CC1)C1CCCN1 + [H] (hydrogen atom), 383.3
C-C: O=[C]OC1CCCN(C(F)F)CC1 + [CH]1CCCN1, 357.5
C-H: O=C(OC1CCCN(C(F)F)CC1)[C]1CCCN1 + [H] (hydrogen atom), 328.2

### COC(=O)C1CCN(N(C)C)C1

C-O: C[O] (methoxy radical) + CN(C)N1CCC([C]=O)C1, 419.3
C-H: [CH2]OC(=O)C1CCN(N(C)C)C1 + [H] (hydrogen atom), 415.7
C-H: COC(=O)C1[CH]CN(N(C)C)C1 + [H] (hydrogen atom), 412.2
C-H: [CH2]N(C)N1CCC(C(=O)OC)C1 + [H] (hydrogen atom), 390.2
C-C: CO[C]=O + CN(C)N1C[CH]CC1, 382.8
C-H: COC(=O)C1C[CH]N(N(C)C)C1 + [H] (hydrogen atom), 381.9
C-H: COC(=O)[C]1CCN(N(C)C)C1 + [H] (hydrogen atom), 376.2
C-H: COC(=O)C1[CH]N(N(C)C)CC1 + [H] (hydrogen atom), 375.0
C-O: [CH3] (methyl radical) + CN(C)N1CCC(C([O])=O)C1, 365.8
C-N: C[N]N1CCC(C(=O)OC)C1 + [CH3] (methyl radical), 264.0
N-N: COC(=O)C1CC[N]C1 + C[N]C, 227.4

### O=[N+]([O-])c1ccc(C2C=CC([SiH3])C=C2)cc1

C-H: O=[N+]([O-])c1[c]cc(C2C=CC([SiH3])C=C2)cc1 + [H] (hydrogen atom), 481.9
C-H: O=[N+]([O-])c1c[c]c(C2C=CC([SiH3])C=C2)cc1 + [H] (hydrogen atom), 474.0
C-H: O=[N+]([O-])c1ccc(C2[C]=CC([SiH3])C=C2)cc1 + [H] (hydrogen atom), 462.9
C-H: O=[N+]([O-])c1ccc(C2C=[C]C([SiH3])C=C2)cc1 + [H] (hydrogen atom), 459.1
Si-H: O=[N+]([O-])c1ccc(C2C=CC([SiH2])C=C2)cc1 + [H] (hydrogen atom), 385.8
C-C: O=[N+]([O-])c1cc[c]cc1 + [SiH3]C1C=C[CH]C=C1, 327.8
C-H: O=[N+]([O-])c1ccc(C2C=C[C]([SiH3])C=C2)cc1 + [H] (hydrogen atom), 317.6
C-N: O=[N+][O-] + [SiH3]C1C=CC(c2cc[c]cc2)C=C1, 310.6
C-H: O=[N+]([O-])c1ccc([C]2C=CC([SiH3])C=C2)cc1 + [H] (hydrogen atom), 287.3
C-Si: O=[N+]([O-])c1ccc(C2C=C[CH]C=C2)cc1 + [SiH3], 259.7

### C=C(C)C(=C)C=CB(O)O

B-O: C=C(C)C(=C)C=C[B]O + [OH] (hydroxyl radical), 618.3
C-B: [CH]=CC(=C)C(=C)C + O[B]O, 489.4
O-H: C=C(C)C(=C)C=CB([O])O + [H] (hydrogen atom), 480.9
C-H: [CH]=C(C=CB(O)O)C(=C)C + [H] (hydrogen atom), 471.2
C-H: [CH]=C(C)C(=C)C=CB(O)O + [H] (hydrogen atom), 469.6
C-H: C=C(C)C(=C)C=[C]B(O)O + [H] (hydrogen atom), 435.9
C-C: C=[C]C(=C)C + [CH]=CB(O)O, 428.4
C-H: C=C(C)C(=C)[C]=CB(O)O + [H] (hydrogen atom), 411.3
C-C: C=[C]C + C=[C]C=CB(O)O, 406.0
C-C: C=[C]C(=C)C=CB(O)O + [CH3] (methyl radical), 380.6
C-H: [CH2]C(=C)C(=C)C=CB(O)O + [H] (hydrogen atom), 368.7

### O=C(C=C[SiH3])Cc1ccc(F)cc1

C-F: O=C(C=C[SiH3])Cc1cc[c]cc1 + [F] (fluorine atom), 529.4
C-H: O=C(C=C[SiH3])Cc1c[c]c(F)cc1 + [H] (hydrogen atom), 482.4
C-H: O=C(C=C[SiH3])Cc1[c]cc(F)cc1 + [H] (hydrogen atom), 472.9
C-H: O=C([C]=C[SiH3])Cc1ccc(F)cc1 + [H] (hydrogen atom), 441.5
C-H: O=C(C=[C][SiH3])Cc1ccc(F)cc1 + [H] (hydrogen atom), 438.6
C-Si: [CH]=CC(=O)Cc1ccc(F)cc1 + [SiH3], 409.7
C-C: [CH2]C(=O)C=C[SiH3] + Fc1cc[c]cc1, 405.7
C-C: O=[C]Cc1ccc(F)cc1 + [CH]=C[SiH3], 393.6
C-H: O=C([CH]c1ccc(F)cc1)C=C[SiH3] + [H] (hydrogen atom), 343.6
C-C: O=[C]C=C[SiH3] + [CH2]c1ccc(F)cc1, 303.9